# Bonds broken and formed (computed, gas phase, 298.15 K, bond dissociation enthalpies in kJ/mol, ±1.9 kJ/mol)

OC(O)CC(F)F + O → OCC(O)O + FCF; broken C-C in OC(O)CC(F)F 406.4, O-H in O 496.4; formed C-O in OCC(O)O 408.5, C-H in FCF 425.1; ΔH 902.8 - 833.6 = 69.2 kJ/mol